Electron affinities of radicals (calculated, gas phase, 298.15 K, from a machine-learned potential, ±0.6 kcal/mol)

| radical | anion | electron affinity (kcal/mol) |
| --- | --- | --- |
| [O]c1cc2ccc(Cc3ccccc3)cc2o1 | [O-]c1cc2ccc(Cc3ccccc3)cc2o1 | 54.6 |